# Bond dissociation enthalpy by substituent (calculated, gas phase, 298.15 K, ±3 kJ/mol)

substituent: molecule, product, bond dissociation enthalpy (kJ/mol)
vinyl: C=CCNC(=O)OCCc1ccccc1, [CH2]C=C + [NH]C(=O)OCCc1ccccc1, 340.3
ethynyl: C#CCNC(=O)OCCc1ccccc1, C#C[CH2] + [NH]C(=O)OCCc1ccccc1, 344.6
formyl: O=CCNC(=O)OCCc1ccccc1, [CH2]C=O + [NH]C(=O)OCCc1ccccc1, 374.4
dimethylamino: CN(C)CNC(=O)OCCc1ccccc1, [CH2]N(C)C + [NH]C(=O)OCCc1ccccc1, 381.0
acetyl: CC(=O)CNC(=O)OCCc1ccccc1, [CH2]C(C)=O + [NH]C(=O)OCCc1ccccc1, 382.7
methoxycarbonyl: COC(=O)CNC(=O)OCCc1ccccc1, [CH2]C(=O)OC + [NH]C(=O)OCCc1ccccc1, 386.6
carboxy: O=C(O)CNC(=O)OCCc1ccccc1, [CH2]C(=O)O + [NH]C(=O)OCCc1ccccc1, 386.7
amino: NCNC(=O)OCCc1ccccc1, [CH2]N + [NH]C(=O)OCCc1ccccc1, 388.6
carbamoyl: NC(=O)CNC(=O)OCCc1ccccc1, [CH2]C(N)=O + [NH]C(=O)OCCc1ccccc1, 393.1
cyclopropyl: O=C(NCC1CC1)OCCc1ccccc1, [NH]C(=O)OCCc1ccccc1 + [CH2]C1CC1, 394.7
bromo: O=C(NCBr)OCCc1ccccc1, [NH]C(=O)OCCc1ccccc1 + [CH2]Br, 401.8
methoxy: COCNC(=O)OCCc1ccccc1, [CH2]OC + [NH]C(=O)OCCc1ccccc1, 406.0
isopropyl: CC(C)CNC(=O)OCCc1ccccc1, [CH2]C(C)C + [NH]C(=O)OCCc1ccccc1, 406.2
trifluoromethyl: O=C(NCC(F)(F)F)OCCc1ccccc1, [NH]C(=O)OCCc1ccccc1 + [CH2]C(F)(F)F, 408.8
nitro: O=C(NC[N+](=O)[O-])OCCc1ccccc1, [NH]C(=O)OCCc1ccccc1 + [CH2][N+](=O)[O-], 409.0
tert-butyl: CC(C)(C)CNC(=O)OCCc1ccccc1, [CH2]C(C)(C)C + [NH]C(=O)OCCc1ccccc1, 409.6
hydroxy: O=C(NCO)OCCc1ccccc1, [NH]C(=O)OCCc1ccccc1 + [CH2]O, 414.4
hydroxymethyl: O=C(NCCO)OCCc1ccccc1, [NH]C(=O)OCCc1ccccc1 + [CH2]CO, 416.0
methylsulfonyl: CS(=O)(=O)CNC(=O)OCCc1ccccc1, [CH2]S(C)(=O)=O + [NH]C(=O)OCCc1ccccc1, 416.2
fluoro: O=C(NCF)OCCc1ccccc1, [NH]C(=O)OCCc1ccccc1 + [CH2]F, 426.0